## Heats of reaction (calculated, isolated molecules, 298.15 K, machine-learned potential, ±3 kJ/mol)

reaction	type	ΔH (kJ/mol)
CC(C)C1CCCC(C(C)C)C1 + ClCl = CC(C)C1CCC(Cl)C(C(C)C)C1 + Cl	chlorination of a saturated carbon	-136.9
CC(C)C1CCCC(C(C)C)C1 + ClCl = CC(C)C1CCCC(C(C)C)C1Cl + Cl	chlorination of a saturated carbon	-132.9